## Calculated bond dissociation enthalpies (isolated molecules, 298.15 K, some bonds left out, from a machine-learned potential, ±0.03 eV)

### CNS(=O)(=O)C1Cc2ccc(C(C)=O)cc2O1

bond: radicals formed, bond dissociation enthalpy (eV)
- C-N: [CH3] + CC(=O)c1ccc2c(c1)OC(S([NH])(=O)=O)C2, 3.903
- N-S: C[NH] + CC(=O)c1ccc2c(c1)OC([S](=O)=O)C2, 3.229
- C-S: CN[S](=O)=O + CC(=O)c1ccc2c(c1)O[CH]C2, 2.971
- C-C: CNS(=O)(=O)C1Cc2cc[c]cc2O1 + C[C]=O, 4.266
- C-C: CNS(=O)(=O)C1Cc2ccc([C]=O)cc2O1 + [CH3], 3.695
- C-H: [CH2]NS(=O)(=O)C1Cc2ccc(C(C)=O)cc2O1 + [H], 4.202
- N-H: C[N]S(=O)(=O)C1Cc2ccc(C(C)=O)cc2O1 + [H], 4.428
- C-H: CNS(=O)(=O)[C]1Cc2ccc(C(C)=O)cc2O1 + [H], 4.112
- C-H: CNS(=O)(=O)C1[CH]c2ccc(C(C)=O)cc2O1 + [H], 3.690
- C-H: CNS(=O)(=O)C1Cc2[c]cc(C(C)=O)cc2O1 + [H], 4.922
- C-H: CNS(=O)(=O)C1Cc2c[c]c(C(C)=O)cc2O1 + [H], 4.889
- C-H: [CH2]C(=O)c1ccc2c(c1)OC(S(=O)(=O)NC)C2 + [H], 4.192
- C-H: CNS(=O)(=O)C1Cc2ccc(C(C)=O)[c]c2O1 + [H], 5.030

### CNS(=O)(=O)c1c(F)c(CCl)c2c(S)nc(N)nc2c1Cl

- C-N: [CH3] + [NH]S(=O)(=O)c1c(F)c(CCl)c2c(S)nc(N)nc2c1Cl, 3.954
- N-S: C[NH] + Nc1nc(S)c2c(CCl)c(F)c([S](=O)=O)c(Cl)c2n1, 3.203
- C-S: CN[S](=O)=O + Nc1nc(S)c2c(CCl)c(F)[c]c(Cl)c2n1, 3.407
- C-F: CNS(=O)(=O)c1[c]c(CCl)c2c(S)nc(N)nc2c1Cl + [F], 5.174
- C-C: CNS(=O)(=O)c1c(F)[c]c2c(S)nc(N)nc2c1Cl + [CH2]Cl, 4.215
- C-Cl: [CH2]c1c(F)c(S(=O)(=O)NC)c(Cl)c2nc(N)nc(S)c12 + [Cl], 2.934
- C-S: CNS(=O)(=O)c1c(F)c(CCl)c2[c]nc(N)nc2c1Cl + [SH], 3.441
- C-N: CNS(=O)(=O)c1c(F)c(CCl)c2c(S)n[c]nc2c1Cl + [NH2], 4.895
- C-Cl: CNS(=O)(=O)c1[c]c2nc(N)nc(S)c2c(CCl)c1F + [Cl], 3.977
- C-H: [CH2]NS(=O)(=O)c1c(F)c(CCl)c2c(S)nc(N)nc2c1Cl + [H], 4.177
- N-H: C[N]S(=O)(=O)c1c(F)c(CCl)c2c(S)nc(N)nc2c1Cl + [H], 4.463
- C-H: CNS(=O)(=O)c1c(F)c([CH]Cl)c2c(S)nc(N)nc2c1Cl + [H], 3.881
- S-H: CNS(=O)(=O)c1c(F)c(CCl)c2c([S])nc(N)nc2c1Cl + [H], 3.786
- N-H: CNS(=O)(=O)c1c(F)c(CCl)c2c(S)nc([NH])nc2c1Cl + [H], 4.507

### CNS(=O)(=O)c1nnc([Si](C)(C)C)s1

- C-N: [CH3] + C[Si](C)(C)c1nnc(S([NH])(=O)=O)s1, 3.966
- N-S: C[NH] + C[Si](C)(C)c1nnc([S](=O)=O)s1, 3.422
- C-S: CN[S](=O)=O + C[Si](C)(C)c1nn[c]s1, 3.567
- C-Si: CNS(=O)(=O)c1nn[c]s1 + C[Si](C)C, 4.785
- C-Si: CNS(=O)(=O)c1nnc([Si](C)C)s1 + [CH3], 4.008
- C-H: [CH2]NS(=O)(=O)c1nnc([Si](C)(C)C)s1 + [H], 4.221
- N-H: C[N]S(=O)(=O)c1nnc([Si](C)(C)C)s1 + [H], 4.541
- C-H: [CH2][Si](C)(C)c1nnc(S(=O)(=O)NC)s1 + [H], 4.412

### CNS(=O)(=O)c1noc(C(C(N)=O)[N+](=O)[O-])c1NN

- C-N: [CH3] + [NH]S(=O)(=O)c1noc(C(C(N)=O)[N+](=O)[O-])c1NN, 4.043
- N-S: C[NH] + NNc1c([S](=O)=O)noc1C(C(N)=O)[N+](=O)[O-], 3.403
- C-S: CN[S](=O)=O + NNc1[c]noc1C(C(N)=O)[N+](=O)[O-], 3.813
- C-C: CNS(=O)(=O)c1no[c]c1NN + NC(=O)[CH][N+](=O)[O-], 4.343
- C-C: CNS(=O)(=O)c1noc([CH][N+](=O)[O-])c1NN + N[C]=O, 3.072
- C-N: CNS(=O)(=O)c1noc(C([C]=O)[N+](=O)[O-])c1NN + [NH2], 4.423
- C-N: CNS(=O)(=O)c1[c]c(C(C(N)=O)[N+](=O)[O-])on1 + [NH]N, 4.158
- N-N: CNS(=O)(=O)c1noc(C(C(N)=O)[N+](=O)[O-])c1[NH] + [NH2], 2.505
- C-H: [CH2]NS(=O)(=O)c1noc(C(C(N)=O)[N+](=O)[O-])c1NN + [H], 4.213
- N-H: C[N]S(=O)(=O)c1noc(C(C(N)=O)[N+](=O)[O-])c1NN + [H], 4.505
- C-H: CNS(=O)(=O)c1noc([C](C(N)=O)[N+](=O)[O-])c1NN + [H], 3.619
- N-H: CNS(=O)(=O)c1noc(C(C(N)=O)[N+](=O)[O-])c1[N]N + [H], 3.377
- N-H: CNS(=O)(=O)c1noc(C(C(N)=O)[N+](=O)[O-])c1N[NH] + [H], 3.528

### CNc1c(C(=O)O)[nH]c(OC)c1F

- C-N: [CH3] + COc1[nH]c(C(=O)O)c([NH])c1F, 2.841
- C-N: C[NH] + COc1[nH]c(C(=O)O)[c]c1F, 4.695
- C-C: CNc1[c][nH]c(OC)c1F + O=[C]O, 4.822
- C-O: CNc1c([C]=O)[nH]c(OC)c1F + [OH], 4.723
- C-O: CNc1c(F)[c][nH]c1C(=O)O + C[O], 4.645
- C-O: CNc1c(C(=O)O)[nH]c([O])c1F + [CH3], 1.937
- C-F: CNc1[c]c(OC)[nH]c1C(=O)O + [F], 5.334
- C-H: [CH2]Nc1c(C(=O)O)[nH]c(OC)c1F + [H], 3.941
- N-H: C[N]c1c(C(=O)O)[nH]c(OC)c1F + [H], 3.565
- O-H: CNc1c(C([O])=O)[nH]c(OC)c1F + [H], 3.878
- N-H: CNC1=C(C(=O)O)[N]C(OC)=C1F + [H], 3.351
- C-H: [CH2]Oc1[nH]c(C(=O)O)c(NC)c1F + [H], 4.289

### CNc1c(C)cccc1N

- C-N: [CH3] + Cc1cccc(N)c1[NH], 2.749
- C-N: C[NH] + Cc1[c]c(N)ccc1, 4.318
- C-C: CNc1[c]cccc1N + [CH3], 4.393
- C-N: CNc1[c]cccc1C + [NH2], 4.426
- C-H: [CH2]Nc1c(C)cccc1N + [H], 4.048
- N-H: C[N]c1c(C)cccc1N + [H], 3.748
- C-H: [CH2]c1cccc(N)c1NC + [H], 3.880
- C-H: CNc1c(C)[c]ccc1N + [H], 4.902
- C-H: CNc1c(C)c[c]cc1N + [H], 4.886
- C-H: CNc1c(N)[c]ccc1C + [H], 4.908
- N-H: CNc1c(C)cccc1[NH] + [H], 3.737